Proton affinities (computed, gas phase, 298.15 K, ±2 kJ/mol)

N#Cn1cnnc1B(O)OC(=Cc1onnc1Cl)C(O)=CC(F)F:

{"ion_formed": "N#Cn1cn[nH+]c1B(O)OC(=Cc1onnc1Cl)C(O)=CC(F)F", "atom": "N", "proton_affinity_kj_per_mol": 898.7}
{"ion_formed": "N#Cn1c[nH+]nc1B(O)OC(=Cc1onnc1Cl)C(O)=CC(F)F", "atom": "N", "proton_affinity_kj_per_mol": 873.8}
{"ion_formed": "N#Cn1cnnc1B(O)OC(=Cc1on[nH+]c1Cl)C(O)=CC(F)F", "atom": "N", "proton_affinity_kj_per_mol": 811.7}
{"ion_formed": "N#Cn1cnnc1B(O)OC(=Cc1o[nH+]nc1Cl)C(O)=CC(F)F", "atom": "N", "proton_affinity_kj_per_mol": 789.7}
{"ion_formed": "[NH+]#Cn1cnnc1B(O)OC(=Cc1onnc1Cl)C(O)=CC(F)F", "atom": "N", "proton_affinity_kj_per_mol": 738.3}
{"ion_formed": "N#Cn1cnnc1B(O)[OH+]C(=Cc1onnc1Cl)C(O)=CC(F)F", "atom": "O", "proton_affinity_kj_per_mol": 727.4}
{"ion_formed": "N#Cn1cnnc1B([OH2+])OC(=Cc1onnc1Cl)C(O)=CC(F)F", "atom": "O", "proton_affinity_kj_per_mol": 692.1}

CC(=O)NC1CCC(OC(C)=O)C1:

{"ion_formed": "CC(=O)OC1CCC(NC(C)=[OH+])C1", "atom": "O", "proton_affinity_kj_per_mol": 927.9}
{"ion_formed": "CC(=O)NC1CCC(OC(C)=[OH+])C1", "atom": "O", "proton_affinity_kj_per_mol": 862.9}

C#CCC(=O)N(C)CCl:

{"ion_formed": "C#CCC(=[OH+])N(C)CCl", "atom": "O", "proton_affinity_kj_per_mol": 881.2}

C=Cc1cccc(C(=O)CN(C)C)c1:

{"ion_formed": "C=Cc1cccc(C(=O)C[NH+](C)C)c1", "atom": "N", "proton_affinity_kj_per_mol": 979.6}
{"ion_formed": "C=Cc1cccc(C(=[OH+])CN(C)C)c1", "atom": "O", "proton_affinity_kj_per_mol": 870.7}

CC(=O)NC(C)Cc1ccccc1:

{"ion_formed": "CC(=[OH+])NC(C)Cc1ccccc1", "atom": "O", "proton_affinity_kj_per_mol": 929.2}

C#CC(N)C(=O)OCO:

{"ion_formed": "C#CC([NH3+])C(=O)OCO", "atom": "N", "proton_affinity_kj_per_mol": 893.2}
{"ion_formed": "C#CC(N)C(=[OH+])OCO", "atom": "O", "proton_affinity_kj_per_mol": 858.1}